Bond dissociation enthalpies of CC(C)(C)c1ccc(S)cc1 (computed, isolated molecules, 298.15 K, ±0.5 kcal/mol)

{"bond": "C-C", "radicals_formed": "[CH3] + C[C](C)c1ccc(S)cc1", "bond_dissociation_enthalpy_kcal_per_mol": 75.4}
{"bond": "S-H", "radicals_formed": "CC(C)(C)c1ccc([S])cc1 + [H]", "bond_dissociation_enthalpy_kcal_per_mol": 79.6}
{"bond": "C-S", "radicals_formed": "CC(C)(C)c1cc[c]cc1 + [SH]", "bond_dissociation_enthalpy_kcal_per_mol": 88.0}
{"bond": "C-C", "radicals_formed": "C[C](C)C + Sc1cc[c]cc1", "bond_dissociation_enthalpy_kcal_per_mol": 99.0}
{"bond": "C-H", "radicals_formed": "[CH2]C(C)(C)c1ccc(S)cc1 + [H]", "bond_dissociation_enthalpy_kcal_per_mol": 102.6}
{"bond": "C-H", "radicals_formed": "CC(C)(C)c1[c]cc(S)cc1 + [H]", "bond_dissociation_enthalpy_kcal_per_mol": 111.3}
{"bond": "C-H", "radicals_formed": "CC(C)(C)c1c[c]c(S)cc1 + [H]", "bond_dissociation_enthalpy_kcal_per_mol": 112.5}